One bond to hydrogen stretched or pressed, calculated positions (Å) and forces (kcal/mol/Å, ±0.2). Atoms in the order of the SMILES, hydrogens last

| molecule | bond | relaxed length (Å) | length (Å) | force on H, away from its neighbour (kcal/mol/Å) | energy above the relaxed shape (kcal/mol) |
| --- | --- | --- | --- | --- | --- |
| BrC/N=C/c1ccccc1 | C10–H18 | 1.080 | 1.297 | -98.0 | 13.0 |
| Cc1ccc([C@@H]2COC(=O)C2)cc1 | C6–H19 | 1.092 | 1.310 | -88.2 | 11.9 |

# BrC/N=C/c1ccccc1

| atom | x (Å) | y (Å) | z (Å) | Fx (kcal/mol/Å) | Fy (kcal/mol/Å) | Fz (kcal/mol/Å) |
| --- | --- | --- | --- | --- | --- | --- |
| Br1 | 2.706 | -1.462 | 3.408 | -0.1 | -0.1 | -0.1 |
| C2 | 1.207 | -2.179 | 2.382 | 0.3 | 0.2 | -0.1 |
| N3 | 0.496 | -1.102 | 1.766 | 0.7 | -1.0 | -0.2 |
| C4 | 0.608 | -1.014 | 0.499 | 0.2 | -0.2 | 1.2 |
| C5 | -0.054 | 0.037 | -0.278 | -0.6 | -0.1 | 5.8 |
| C6 | 0.096 | 0.054 | -1.664 | -0.5 | 0.6 | 0.0 |
| C7 | -0.521 | 1.039 | -2.425 | 0.1 | 0.1 | -1.7 |
| C8 | -1.288 | 2.015 | -1.801 | 0.5 | -0.8 | 0.4 |
| C9 | -1.437 | 2.004 | -0.414 | -1.6 | 1.6 | 4.7 |
| C10 | -0.825 | 1.021 | 0.347 | -9.2 | -1.2 | 87.2 |
| H11 | 0.583 | -2.680 | 3.112 | -0.2 | 0.0 | 0.0 |
| H12 | 1.646 | -2.891 | 1.681 | -0.1 | 0.1 | 0.0 |
| H13 | 1.215 | -1.727 | -0.071 | 0.0 | -0.1 | -0.1 |
| H14 | 0.698 | -0.707 | -2.144 | 0.0 | -0.1 | 0.3 |
| H15 | -0.403 | 1.047 | -3.500 | 0.1 | -0.1 | 0.7 |
| H16 | -1.769 | 2.783 | -2.388 | -0.1 | 0.2 | 0.0 |
| H17 | -2.032 | 2.766 | 0.070 | 0.2 | -0.4 | -0.6 |
| H18 | -0.950 | 0.991 | 1.638 | 10.1 | 1.3 | -97.5 |

# Cc1ccc([C@@H]2COC(=O)C2)cc1

| atom | x (Å) | y (Å) | z (Å) | Fx (kcal/mol/Å) | Fy (kcal/mol/Å) | Fz (kcal/mol/Å) |
| --- | --- | --- | --- | --- | --- | --- |
| C1 | -2.851 | 0.950 | -2.810 | -0.1 | 0.2 | 0.5 |
| C2 | -1.752 | 0.698 | -1.816 | -0.3 | -0.4 | -0.5 |
| C3 | -0.931 | 1.732 | -1.376 | -0.4 | 0.1 | -0.1 |
| C4 | 0.062 | 1.505 | -0.430 | -0.4 | -0.1 | -0.8 |
| C5 | 0.266 | 0.235 | 0.106 | 2.2 | 5.3 | 0.6 |
| C6 | 1.338 | 0.005 | 1.133 | 35.0 | 64.1 | 13.9 |
| C7 | 2.392 | -1.029 | 0.733 | 3.2 | 5.2 | 1.4 |
| O8 | 2.978 | -1.480 | 1.963 | -0.7 | -0.3 | -0.6 |
| C9 | 2.121 | -1.261 | 2.995 | 0.3 | 0.4 | -0.1 |
| O10 | 2.373 | -1.593 | 4.115 | -0.1 | -0.2 | 0.0 |
| C11 | 0.881 | -0.568 | 2.472 | 2.8 | 3.9 | 0.5 |
| C12 | -0.552 | -0.805 | -0.340 | 0.8 | -0.5 | 0.8 |
| C13 | -1.542 | -0.576 | -1.286 | 0.1 | 0.5 | 0.0 |
| H14 | -3.049 | 0.064 | -3.411 | 0.1 | 0.0 | 0.0 |
| H15 | -3.777 | 1.216 | -2.298 | 0.2 | -0.1 | -0.4 |
| H16 | -2.595 | 1.769 | -3.479 | 0.0 | -0.1 | 0.0 |
| H17 | -1.068 | 2.728 | -1.777 | 0.1 | -0.2 | 0.1 |
| H18 | 0.688 | 2.325 | -0.104 | 0.2 | -0.3 | 0.3 |
| H19 | 1.952 | 1.140 | 1.360 | -40.9 | -76.7 | -15.0 |
| H20 | 1.940 | -1.882 | 0.224 | -1.1 | 0.0 | 0.0 |
| H21 | 3.186 | -0.622 | 0.114 | -0.5 | -0.5 | 0.1 |
| H22 | 0.519 | 0.165 | 3.187 | -0.2 | -0.4 | -0.2 |
| H23 | 0.107 | -1.326 | 2.335 | -0.2 | 0.2 | -0.9 |
| H24 | -0.421 | -1.806 | 0.050 | 0.0 | -0.2 | 0.1 |
| H25 | -2.161 | -1.399 | -1.619 | -0.1 | 0.0 | 0.1 |